Vibrations, computed (isolated molecules, harmonic):

CP(C)CC[Si](C)(C)C, C7H19PSi

Vibrational wavenumbers, cm⁻¹: 23, 47, 78, 97, 145, 156, 161, 164, 176, 185, 193, 210, 214, 231, 251, 286, 301, 329, 608, 642, 674, 676, 695, 702, 710, 723, 731, 750, 783, 818, 836, 862, 868, 879, 899, 938, 963, 1034, 1096, 1172, 1287, 1287, 1290, 1295, 1300, 1314, 1328, 1450, 1458, 1460, 1461, 1461, 1467, 1470, 1472, 1473, 1476, 1478, 1483, 3001, 3012, 3020, 3022, 3025, 3026, 3027, 3050, 3067, 3107, 3108, 3109, 3109, 3109, 3110, 3111, 3111, 3125, 3127
Zero-point energy: 636 kJ/mol
Entropy at 298.15 K (vibrations below 60 cm^-1 counted as 60): 513.5 J/(mol K)
Rotational constants (GHz): 2.025, 0.482, 0.461

CS(=O)(=O)CCBr, C3H7BrO2S

Vibrational wavenumbers, cm⁻¹: 66, 79, 119, 188, 198, 292, 304, 368, 497, 508, 666, 748, 769, 789, 944, 979, 986, 1068, 1122, 1184, 1227, 1296, 1320, 1354, 1380, 1459, 1463, 1466, 1497, 3063, 3074, 3118, 3140, 3169, 3178, 3191
Zero-point energy: 277 kJ/mol
Entropy at 298.15 K (vibrations below 60 cm^-1 counted as 60): 394.4 J/(mol K)
Rotational constants (GHz): 4.250, 0.528, 0.522

CS(=O)(=O)CCC(F)F, C4H8F2O2S

Vibrational wavenumbers, cm⁻¹: 40, 59, 123, 126, 183, 199, 295, 304, 360, 394, 494, 502, 537, 670, 780, 782, 802, 916, 949, 983, 986, 1086, 1088, 1170, 1185, 1193, 1268, 1316, 1354, 1378, 1404, 1407, 1418, 1461, 1464, 1469, 1491, 3063, 3071, 3079, 3113, 3126, 3147, 3169, 3177
Zero-point energy: 338 kJ/mol
Entropy at 298.15 K (vibrations below 60 cm^-1 counted as 60): 414.9 J/(mol K)
Rotational constants (GHz): 2.869, 0.678, 0.658